## Calculated vibrations (gas phase, harmonic)

### C#C[C@@]1(SC)CS[C@@]1(OC#N)S(=O)(=O)[C@@](F)(CCC=O)C(C)=O, C13H14FNO5S3

Vibrational wavenumbers, cm⁻¹: 18, 39, 44, 49, 57, 66, 70, 85, 94, 115, 123, 132, 143, 149, 156, 169, 177, 178, 182, 201, 210, 240, 250, 258, 271, 278, 301, 326, 340, 354, 371, 418, 466, 472, 477, 490, 498, 518, 557, 570, 606, 639, 645, 653, 678, 682, 722, 738, 758, 763, 834, 859, 891, 898, 935, 970, 978, 982, 986, 1003, 1006, 1055, 1060, 1100, 1117, 1128, 1147, 1159, 1166, 1197, 1226, 1249, 1279, 1312, 1340, 1359, 1396, 1402, 1410, 1420, 1462, 1468, 1468, 1470, 1474, 1481, 1490, 1783, 1787, 2172, 2308, 2940, 3033, 3048, 3053, 3075, 3093, 3095, 3128, 3140, 3146, 3153, 3171, 3174, 3458
Zero-point energy: 674 kJ/mol
Entropy at 298.15 K (vibrations below 60 cm^-1 counted as 60): 725.8 J/(mol K)
Rotational constants (GHz): 0.363, 0.157, 0.154

### C#C[C@@]1(SC)CS[C@@]1(OC#N)S(=O)(=O)[C@](F)(CCC=O)C(C)=O, C13H14FNO5S3

Vibrational wavenumbers, cm⁻¹: 20, 29, 39, 46, 54, 68, 71, 86, 91, 120, 123, 133, 141, 146, 157, 163, 178, 182, 190, 216, 223, 248, 263, 267, 271, 298, 324, 341, 344, 357, 379, 414, 450, 472, 477, 482, 501, 504, 528, 556, 575, 629, 643, 662, 664, 674, 725, 740, 804, 807, 842, 861, 869, 901, 958, 968, 985, 990, 1003, 1008, 1015, 1022, 1044, 1080, 1086, 1118, 1137, 1163, 1187, 1215, 1221, 1240, 1249, 1291, 1360, 1361, 1382, 1400, 1406, 1422, 1469, 1470, 1471, 1478, 1482, 1484, 1488, 1780, 1787, 2175, 2302, 2933, 3046, 3049, 3055, 3086, 3090, 3120, 3123, 3146, 3154, 3159, 3169, 3173, 3458
Zero-point energy: 675 kJ/mol
Entropy at 298.15 K (vibrations below 60 cm^-1 counted as 60): 722.0 J/(mol K)
Rotational constants (GHz): 0.372, 0.179, 0.158